Relaxed molecules, calculated positions (Å). Atoms in the order of the SMILES, hydrogens last

CC(=O)O[C@@H](C[SiH3])c1ccc(C#N)cc1

Positions:
C1 -2.992 1.791 1.985
C2 -1.566 1.369 1.797
O3 -0.601 2.073 1.940
O4 -1.493 0.071 1.427
C5 -0.159 -0.416 1.154
C6 -0.222 -1.928 1.241
Si7 1.417 -2.783 0.889
C8 0.299 0.072 -0.197
C9 -0.484 -0.160 -1.328
C10 -0.045 0.239 -2.581
C11 1.193 0.875 -2.708
C12 1.655 1.285 -4.002
N13 2.027 1.615 -5.049
C14 1.977 1.118 -1.581
C15 1.522 0.721 -0.331
H16 -3.486 1.812 1.016
H17 -3.017 2.780 2.429
H18 -3.517 1.075 2.612
H19 0.507 -0.013 1.917
H20 -0.553 -2.210 2.243
H21 -0.970 -2.304 0.540
H22 1.298 -4.206 1.258
H23 1.771 -2.679 -0.539
H24 2.485 -2.157 1.695
H25 -1.442 -0.650 -1.226
H26 -0.646 0.061 -3.460
H27 2.926 1.623 -1.687
H28 2.115 0.928 0.548

Double bond: C2=O3
Triple bond: C12#N13
Aromatic bonds: C8:C9, C8:C15, C9:C10, C10:C11, C11:C14, C14:C15

C5 [C@@H]: H19, C6, C8 clockwise seen from O4

C[S@@](=O)CC(C)(O)O

Positions:
C1 -2.318 1.046 -1.365
S2 -0.898 1.460 -0.352
O3 -1.405 1.545 1.052
C4 -0.093 -0.153 -0.483
C5 0.984 -0.291 0.595
C6 1.769 -1.574 0.424
O7 0.432 -0.317 1.875
O8 1.819 0.842 0.426
H9 -2.836 0.199 -0.920
H10 -1.982 0.819 -2.376
H11 -2.963 1.920 -1.376
H12 -0.844 -0.931 -0.350
H13 0.350 -0.212 -1.477
H14 2.494 -1.651 1.231
H15 2.293 -1.570 -0.529
H16 1.105 -2.435 0.476
H17 -0.242 0.384 1.916
H18 2.335 0.920 1.234

Double bond: S2=O3

CO[C@@](O)(CCl)c1ccc([N+](=O)[O-])cc1

Positions:
C1 0.620 -2.779 -0.504
O2 -0.163 -2.347 0.602
C3 -1.022 -1.277 0.320
O4 -1.859 -1.541 -0.765
C5 -1.828 -1.049 1.598
Cl6 -2.949 -2.402 1.897
C7 -0.251 -0.002 0.018
C8 -0.693 0.897 -0.949
C9 0.008 2.074 -1.183
C10 1.141 2.332 -0.430
N11 1.888 3.573 -0.675
O12 1.477 4.317 -1.552
O13 2.876 3.782 0.013
C14 1.602 1.457 0.543
C15 0.894 0.284 0.762
H16 1.246 -1.971 -0.886
H17 -0.011 -3.153 -1.307
H18 1.252 -3.578 -0.129
H19 -2.487 -2.213 -0.474
H20 -1.162 -0.976 2.452
H21 -2.428 -0.150 1.501
H22 -1.575 0.665 -1.525
H23 -0.309 2.783 -1.931
H24 2.492 1.698 1.102
H25 1.239 -0.426 1.500

Double bond: N11=O12
Aromatic bonds: C7:C8, C7:C15, C8:C9, C9:C10, C10:C14, C14:C15

O=C(Nc1ccncc1)NC1CCC1

Positions:
O1 -2.222 -1.422 0.007
C2 -1.332 -0.642 -0.270
N3 -0.015 -0.795 0.122
C4 0.528 -1.833 0.876
C5 1.891 -1.766 1.179
C6 2.467 -2.779 1.925
N7 1.800 -3.841 2.386
C8 0.501 -3.887 2.086
C9 -0.187 -2.932 1.346
N10 -1.552 0.483 -1.017
C11 -0.600 1.514 -1.329
C12 -1.137 2.724 -2.108
C13 -0.155 3.608 -1.308
C14 -0.107 2.497 -0.236
H15 0.627 -0.063 -0.122
H16 2.493 -0.936 0.835
H17 3.522 -2.735 2.165
H18 -0.039 -4.748 2.459
H19 -1.239 -3.034 1.144
H20 -2.523 0.642 -1.219
H21 0.253 1.089 -1.866
H22 -2.167 2.930 -1.814
H23 -1.066 2.702 -3.192
H24 -0.500 4.589 -0.998
H25 0.798 3.709 -1.822
H26 -0.882 2.633 0.517
H27 0.844 2.296 0.257

Double bond: O1=C2
Aromatic bonds: C4:C5, C4:C9, C5:C6, C6:N7, N7:C8, C8:C9